Calculated reaction enthalpies from bond strengths (isolated molecules, 298.15 K, bond dissociation enthalpies in kcal/mol, ±0.5 kcal/mol):

CSCCC(C)O + C → CCC(O)CCSC + [H][H]
Broken: C-H in CSCCC(C)O 102.7, C-H in C 104.7
Formed: C-C in CCC(O)CCSC 89.7, H-H in [H][H] 104.1
ΔH = 207.4 - 193.8 = 13.6 kcal/mol

CSCCC(C)c1ccccc1 + S → CC(CS)c1ccccc1 + CSC
Broken: C-C in CSCCC(C)c1ccccc1 82.8, S-H in S 90.9
Formed: C-S in CC(CS)c1ccccc1 75.8, C-H in CSC 93.5
ΔH = 173.7 - 169.3 = 4.4 kcal/mol